Relaxed molecules, calculated positions (Å). Atoms in no particular order

25
C10H14O
C -0.045 1.646 -0.419
C -0.863 -0.586 -2.352
H -0.980 1.815 1.447
O -0.173 -1.846 2.925
C 1.653 -0.147 -0.665
H -1.637 -0.199 -1.688
C -1.186 -0.892 3.263
C 0.913 0.964 -1.347
H 0.957 0.064 -3.300
H 2.011 -1.348 1.017
H 0.918 0.444 2.412
H -1.340 -0.899 -3.279
C 1.443 -0.527 0.595
C -0.599 -0.919 1.926
H -0.245 1.326 -3.124
C -0.263 1.271 0.843
H -0.432 -1.468 -1.879
H -0.592 2.492 -0.821
H -1.170 -1.370 1.120
H 2.399 -0.666 -1.258
H -2.169 -1.313 3.431
H 1.648 1.708 -1.679
C 0.423 0.107 1.494
C 0.202 0.466 -2.620
H -0.870 -0.123 3.958

Bonds of each atom but hydrogen, with their lengths:
C1: C8 1.498, C16 1.334, H18 1.085
C2: H6 1.091, H12 1.088, H17 1.090, C24 1.521
O4: C7 1.432, C14 1.428
C5: C8 1.499, C13 1.333, H20 1.085
C7: O4 1.432, C14 1.460, H21 1.082, H25 1.084
C8: C1 1.498, C5 1.499, H22 1.097, C24 1.541
C13: C5 1.333, H10 1.084, C23 1.500
C14: O4 1.428, C7 1.460, H19 1.086, C23 1.511
C16: C1 1.334, H3 1.084, C23 1.500
C23: H11 1.096, C13 1.500, C14 1.511, C16 1.500
C24: C2 1.521, C8 1.541, H9 1.093, H15 1.092

Double bonds: C1=C16, C5=C13

SMILES: CC[C@H]1C=C[C@@H]([C@@H]2CO2)C=C1

Atoms in the order of the SMILES: C2, C24, C8, C1, C16, C23, C14, C7, O4, C13, C5


17
C4H6N2O4S
H -0.968 -1.521 0.444
H -0.031 0.368 3.489
C -1.166 -0.491 0.141
N 0.306 -0.898 -1.767
H -1.668 0.047 2.861
H -2.198 -0.214 0.346
H -0.381 -1.202 2.717
C 1.361 -0.267 -1.957
O 0.502 1.823 -1.394
C -0.606 -0.138 2.716
O 2.551 1.688 -2.126
C -0.931 -0.357 -1.347
N 1.476 1.216 -1.802
O -1.775 -0.022 -2.130
O 1.307 0.093 0.929
S -0.080 0.569 1.153
H 2.301 -0.697 -2.271

Bonds of each atom but hydrogen, with their lengths:
C3: H1 1.092, H6 1.088, C12 1.512, S16 1.824
N4: C8 1.244, C12 1.414
C8: N4 1.244, N13 1.496, H17 1.080
O9: N13 1.218
C10: H2 1.088, H5 1.088, H7 1.088, S16 1.794
O11: N13 1.218
C12: C3 1.512, N4 1.414, O14 1.199
N13: C8 1.496, O9 1.218, O11 1.218
O14: C12 1.199
O15: S16 1.483
S16: C3 1.824, C10 1.794, O15 1.483

Double bonds: N4=C8, O9=N13, C12=O14, O15=S16

SMILES: C[S@@](=O)CC(=O)/N=C\[N+](=O)[O-]

Atoms in the order of the SMILES: C10, S16, O15, C3, C12, O14, N4, C8, N13, O9, O11